Geometry (calculated, gas phase, Å, at the energy minimum)

C=C(/C=C/[SiH3])NC(C)=O, C6H11NOSi

20
C6H11NOSi
H -0.6069 -0.9622 -0.0906
Si 3.6510 -0.5491 -0.4458
H 0.1077 3.0725 0.4170
H -4.0131 -1.4338 -0.2988
C -0.6391 2.2940 0.3766
N -1.0598 -0.0824 0.0737
C -0.2212 1.0354 0.1542
H 4.2136 -1.4581 0.5729
C 1.2091 0.7724 -0.0246
H 3.9946 -1.0922 -1.7751
H 1.2232 -1.3173 -0.3154
H 4.2409 0.7945 -0.2921
H -2.4139 -2.1857 -0.4900
O -3.1116 0.8620 0.3932
H -3.0904 -1.9205 1.1222
H -1.6764 2.5396 0.5129
C 1.8143 -0.4074 -0.2485
H 1.8168 1.6683 0.0401
C -3.0134 -1.5095 0.1163
C -2.4254 -0.1206 0.2019

Rotational constants (GHz): 2.976, 0.564, 0.478

C=C(/C=C\[SiH3])NC(C)=O, C6H11NOSi

20
C6H11NOSi
H 1.5972 -0.4456 1.6557
C -2.1814 0.3401 0.8240
H 3.3511 -1.0061 0.1889
C 1.4931 -0.2080 0.5992
H -0.7157 -0.9646 1.3418
H 2.9484 0.9367 -2.5537
H -3.5643 -1.2766 0.8450
H 3.3728 -1.4089 -2.6439
C 0.2111 1.5259 -0.5966
C 0.2392 0.4677 0.2255
C -3.1536 -0.5569 1.5524
O -2.5323 1.3484 0.2480
H -3.9679 0.0521 1.9309
H 1.1522 1.9123 -0.9582
H -0.7066 2.0173 -0.8665
H 1.1012 -0.6005 -2.6506
N -0.8826 -0.1045 0.8504
H -2.6893 -1.1018 2.3722
Si 2.4541 -0.3824 -2.1111
C 2.4731 -0.5447 -0.2536

Rotational constants (GHz): 3.214, 0.610, 0.568